**Reaction enthalpies from bond strengths (calculated, gas phase, 298.15 K, bond dissociation enthalpies in kcal/mol, from a machine-learned potential, ±0.7 kcal/mol)**

COc1cccc(NCCc2ccccc2)c1 + methane (C) → Cc1cccc(NCCc2ccccc2)c1 + methanol (CO)
Broken: C-O in COc1cccc(NCCc2ccccc2)c1 101.8, C-H in methane (C) 104.7
Formed: C-C in Cc1cccc(NCCc2ccccc2)c1 102.8, O-H in methanol (CO) 104.7
ΔH = 206.5 - 207.5 = -1.0 kcal/mol